Conformers (computed, gas phase, atoms numbered as in the SMILES, hydrogens last, machine-learned potential, ±0.4 kJ/mol)

NC(=O)c1cnccc1NC(=O)Nc1ccsc1

| conformer | shape | energy above the lowest (kJ/mol) |
| --- | --- | --- |
| 1 | H19-N1-C2-O3 6°; N1-C2-C4-C5 -17°; C8-C9-N10-C11 6°; C9-N10-C11-O12 3°; N10-C11-N13-C14 -179°; hydrogen bond N10-H···O3 1.77 Å | 0.0 |
| 2 | H19-N1-C2-O3 5°; N1-C2-C4-C5 -17°; C8-C9-N10-C11 5°; C9-N10-C11-O12 3°; N10-C11-N13-C14 -179°; hydrogen bond N10-H···O3 1.77 Å | 4.5 |
| 3 | H19-N1-C2-O3 -6°; N1-C2-C4-C5 22°; C8-C9-N10-C11 -8°; C9-N10-C11-O12 -2°; N10-C11-N13-C14 5°; hydrogen bond N10-H···O3 1.84 Å | 6.8 |
| 4 | H19-N1-C2-O3 -162°; N1-C2-C4-C5 19°; C8-C9-N10-C11 -6°; C9-N10-C11-O12 -3°; N10-C11-N13-C14 -11°; hydrogen bond N10-H···O3 1.81 Å | 7.1 |
| 5 | H19-N1-C2-O3 -6°; N1-C2-C4-C5 24°; C8-C9-N10-C11 -19°; C9-N10-C11-O12 157°; N10-C11-N13-C14 178°; hydrogen bond N10-H···O3 1.89 Å | 24.7 |

NC(=O)c1cnccc1NC(=O)Nc1nccs1

| conformer | shape | energy above the lowest (kJ/mol) |
| --- | --- | --- |
| 1 | H19-N1-C2-O3 165°; N1-C2-C4-C5 -17°; C8-C9-N10-C11 6°; C9-N10-C11-O12 3°; N10-C11-N13-C14 -179°; hydrogen bond N10-H···O3 1.77 Å | 0.0 |
| 2 | H19-N1-C2-O3 162°; N1-C2-C4-C5 -32°; C8-C9-N10-C11 13°; C9-N10-C11-O12 3°; N10-C11-N13-C14 3°; hydrogen bond N10-H···O3 2.01 Å; hydrogen bond N10-H···N15 1.95 Å | 11.6 |
| 3 | H19-N1-C2-O3 6°; N1-C2-C4-C5 -26°; C8-C9-N10-C11 27°; C9-N10-C11-O12 -166°; N10-C11-N13-C14 -179°; hydrogen bond N10-H···O3 1.89 Å | 19.9 |
| 4 | H19-N1-C2-O3 -163°; N1-C2-C4-C5 18°; C8-C9-N10-C11 -23°; C9-N10-C11-O12 -8°; N10-C11-N13-C14 -24°; hydrogen bond N10-H···O3 1.80 Å | 20.4 |
| 5 | H19-N1-C2-O3 -7°; N1-C2-C4-C5 -136°; C8-C9-N10-C11 9°; C9-N10-C11-O12 7°; N10-C11-N13-C14 6°; hydrogen bond N10-H···N15 1.89 Å | 23.7 |

NC(=O)c1cncn1CCCO

| conformer | shape | energy above the lowest (kJ/mol) |
| --- | --- | --- |
| 1 | H13-N1-C2-O3 7°; N1-C2-C4-C5 -10°; C7-N8-C9-C10 -101°; N8-C9-C10-C11 -159°; C9-C10-C11-O12 57°; hydrogen bond O12-H···O3 2.04 Å | 0.0 |
| 2 | H13-N1-C2-O3 -10°; N1-C2-C4-C5 6°; C7-N8-C9-C10 97°; N8-C9-C10-C11 -56°; C9-C10-C11-O12 -57° | 0.5 |
| 3 | H13-N1-C2-O3 9°; N1-C2-C4-C5 -9°; C7-N8-C9-C10 -96°; N8-C9-C10-C11 58°; C9-C10-C11-O12 55° | 3.3 |
| 4 | H13-N1-C2-O3 -1°; N1-C2-C4-C5 -27°; C7-N8-C9-C10 -73°; N8-C9-C10-C11 -86°; C9-C10-C11-O12 62°; hydrogen bond O12-H···O3 1.87 Å | 3.7 |
| 5 | H13-N1-C2-O3 162°; N1-C2-C4-C5 -9°; C7-N8-C9-C10 -97°; N8-C9-C10-C11 -176°; C9-C10-C11-O12 -61° | 5.3 |